Computed tautomeric equilibria (isolated molecules, 298.15 K, machine-learned potential, ±0.7 kcal/mol):

tautomer A	tautomer B	ΔH (A to B) (kcal/mol)	ΔG (A to B) (kcal/mol)
CN(C)C1(OC(=O)c2nn[nH]n2)CCC1	CN(C)C1(OC(O)=C2N=NN=N2)CCC1	24.5	23.9
CN(C)C1(OC(=O)c2nn[nH]n2)CCC1	CN(C)C1(OC(=O)c2nnn[nH]2)CCC1	-1.1	-1.4
CN(C)C1C(S)Cc2nc(C(F)F)[nH]c2CC1(F)C(=O)O	CN(C)C1C(S)Cc2[nH]c(C(F)F)nc2CC1(F)C(=O)O	1.0	0.4